# Geometry and vibrations of C1CC[C@H]2COO[C@H]2CC1, C8H14O2, computed (gas phase, Å, at the energy minimum)

24
C1CC[C@H]2COO[C@H]2CC1 C8H14O2
C -0.462 -2.110 -0.136
C 0.814 -1.543 -0.746
C 0.724 -0.086 -1.195
C 0.852 0.926 -0.064
C 0.955 2.362 -0.589
O 0.249 3.162 0.345
O -0.919 2.333 0.596
C -0.340 1.064 0.908
C -1.457 0.047 0.822
C -0.987 -1.383 1.098
H -0.288 -3.157 0.120
H -1.248 -2.105 -0.897
H 1.637 -1.642 -0.031
H 1.081 -2.161 -1.606
H 1.535 0.113 -1.901
H -0.205 0.085 -1.747
H 1.744 0.681 0.514
H 0.492 2.446 -1.575
H 1.971 2.750 -0.618
H 0.040 1.105 1.933
H -2.215 0.337 1.550
H -1.927 0.104 -0.161
H -0.222 -1.376 1.881
H -1.825 -1.954 1.498

Harmonic vibrations (cm^-1): 63, 153, 229, 263, 266, 320, 360, 386, 419, 498, 519, 654, 672, 736, 824, 846, 853, 867, 911, 963, 968, 1003, 1028, 1037, 1063, 1066, 1082, 1107, 1136, 1192, 1218, 1228, 1232, 1252, 1286, 1305, 1317, 1336, 1357, 1366, 1387, 1392, 1395, 1404, 1407, 1420, 1489, 1491, 1493, 1501, 1503, 1513, 3015, 3017, 3018, 3020, 3022, 3030, 3046, 3053, 3067, 3068, 3072, 3078, 3094, 3121
Zero-point energy: 5.858 eV
Entropy at 298.15 K (vibrations below 60 cm^-1 counted as 60): 381.0 J/(mol K)
Rotational constants (GHz): 2.481, 1.057, 0.804